Reaction energies, computed (isolated molecules, 298.15 K, machine-learned potential, ±0.03 eV)

| reaction | ΔH (eV) | Gibbs energy of reaction (eV) |
| --- | --- | --- |
| CC(C)(O)c1ccno1 ⇌ C=C(C)c1ccno1 + O | 0.411 | -0.084 |
| CC(C)c1ccno1 ⇌ C=C(C)c1ccno1 + [H][H] | 1.152 | 0.782 |
| CC1(c2ccno2)CC=CCC1 ⇌ C=C(C)c1ccno1 + C=CC=C | 1.622 | 0.963 |
| C=Cc1ccno1 + CC ⇌ C=C(C)c1ccno1 + C | -0.266 | -0.230 |
| CC(C)(Br)c1ccno1 ⇌ C=C(C)c1ccno1 + Br | 0.612 | 0.133 |
| C=C(CCl)c1ccno1 + Cl ⇌ C=C(C)c1ccno1 + ClCl | 1.131 | 1.109 |
| C=C(C)c1cc(Cl)no1 + Cl ⇌ C=C(C)c1ccno1 + ClCl | 1.146 | 1.127 |
| C=C(C)c1oncc1Cl + Cl ⇌ C=C(C)c1ccno1 + ClCl | 1.026 | 0.995 |